Bonds broken and formed (calculated, gas phase, 298.15 K, bond dissociation enthalpies in kJ/mol, ±2 kJ/mol)

N#Cc1ccc(C(O)Cl)cc1 + ammonia (N) → Nc1ccc(C(O)Cl)cc1 + hydrogen cyanide (C#N); broken C-C in N#Cc1ccc(C(O)Cl)cc1 558, N-H in ammonia (N) 449; formed C-N in Nc1ccc(C(O)Cl)cc1 438, C-H in hydrogen cyanide (C#N) 528; ΔH 1007 - 966 = 41 kJ/mol

NC(=O)C(O)Cl + chloromethane (CCl) → CC(=O)C(O)Cl + NCl; broken C-N in NC(=O)C(O)Cl 435, C-Cl in chloromethane (CCl) 350; formed C-C in CC(=O)C(O)Cl 376, N-Cl in NCl 256; ΔH 785 - 632 = 153 kJ/mol

Nc1ccc(C(O)Cl)cc1 + chlorine (ClCl) → Nc1ccc(C(O)(Cl)Cl)cc1 + hydrogen chloride (Cl); broken C-H in Nc1ccc(C(O)Cl)cc1 359, Cl-Cl in chlorine (ClCl) 242; formed C-Cl in Nc1ccc(C(O)(Cl)Cl)cc1 290, H-Cl in hydrogen chloride (Cl) 431; ΔH 601 - 721 = -120 kJ/mol

O=C(O)C(O)Cl + chloromethane (CCl) → lactic acid (CC(O)C(=O)O) + chlorine (ClCl); broken C-Cl in O=C(O)C(O)Cl 286, C-Cl in chloromethane (CCl) 350; formed C-C in lactic acid (CC(O)C(=O)O) 317, Cl-Cl in chlorine (ClCl) 242; ΔH 636 - 559 = 77 kJ/mol